# Proton affinities, calculated (gas phase, 298.15 K, machine-learned potential, ±2 kJ/mol)

## C=CC=C(C(=O)C(C)(C)C)c1ccccc1

ion formed: atom | proton affinity (kJ/mol)
- C=CC=C(C(=[OH+])C(C)(C)C)c1ccccc1: O | 904

## C=CC=C(C(=O)C(F)(F)F)C(F)F

- C=CC=C(C(=[OH+])C(F)(F)F)C(F)F: O | 794